A molecule relaxed and distorted: computed positions (Å); atoms in the order of the SMILES, hydrogens last

# O=C/C=C/C=C/C=C/c1ccc([N+](=O)[O-])cc1

2131 meV higher:
atom,x (Å),y (Å),z (Å)
O1,1.389,2.329,-7.389
C2,1.744,2.031,-6.269
C3,0.829,1.634,-5.199
C4,1.300,1.316,-3.978
C5,0.474,0.913,-2.870
C6,0.973,0.598,-1.654
C7,0.155,0.189,-0.541
C8,0.664,-0.127,0.666
C9,-0.092,-0.553,1.840
C10,-1.489,-0.679,1.842
C11,-2.166,-1.089,2.977
C12,-1.711,-1.398,4.114
N13,-2.148,-1.811,5.328
O14,-1.481,-2.049,6.325
O15,-3.363,-1.912,5.260
C16,-0.055,-1.264,4.162
C17,0.606,-0.852,3.015
H18,2.813,2.048,-5.990
H19,-0.228,1.607,-5.433
H20,2.372,1.362,-3.806
H21,-0.597,0.864,-3.034
H22,2.045,0.649,-1.493
H23,-0.913,0.141,-0.718
H24,1.739,-0.066,0.797
H25,-2.057,-0.456,0.950
H26,-3.238,-1.191,2.991
H27,0.474,-1.496,5.072
H28,1.684,-0.761,3.027

Relaxed:
atom,x (Å),y (Å),z (Å)
O1,1.389,2.329,-7.389
C2,1.744,2.031,-6.269
C3,0.829,1.634,-5.199
C4,1.300,1.316,-3.978
C5,0.474,0.913,-2.870
C6,0.973,0.598,-1.654
C7,0.155,0.189,-0.541
C8,0.664,-0.127,0.666
C9,-0.092,-0.553,1.840
C10,-1.489,-0.679,1.842
C11,-2.166,-1.089,2.977
C12,-1.434,-1.376,4.123
N13,-2.148,-1.811,5.328
O14,-1.481,-2.049,6.325
O15,-3.363,-1.912,5.260
C16,-0.055,-1.264,4.162
C17,0.606,-0.852,3.015
H18,2.813,2.048,-5.990
H19,-0.228,1.607,-5.433
H20,2.372,1.362,-3.806
H21,-0.597,0.864,-3.034
H22,2.045,0.649,-1.493
H23,-0.913,0.141,-0.718
H24,1.739,-0.066,0.797
H25,-2.057,-0.456,0.950
H26,-3.238,-1.191,2.991
H27,0.474,-1.496,5.072
H28,1.684,-0.761,3.027